Calculated enthalpies of isomers (gas phase, 298.15 K, from a machine-learned potential, ±0.3 kcal/mol)

C5H7NO6

isomer	ΔH relative to the lowest isomer listed (kcal/mol)
O=C(O)[C@H]1CO[C@H](O[N+](=O)[O-])C1	0.0
O=C(O)[C@H]1CO[C@@H](O[N+](=O)[O-])C1	0.7

C15H29N3O3

isomer	ΔH relative to the lowest isomer listed (kcal/mol)
CC(C)[C@H]1CCCNC[C@@H]1OCN1CCCC[C@@H]1[N+](=O)[O-]	0.0
CC(C)[C@H]1CCCNC[C@H]1OCN1CCCC[C@H]1[N+](=O)[O-]	3.6
CC(C)[C@H]1CCCNC[C@@H]1OCN1CCCC[C@H]1[N+](=O)[O-]	6.5
CC(C)[C@H]1CCCNC[C@H]1OCN1CCCC[C@@H]1[N+](=O)[O-]	6.9